## Calculated bond lengths and angles (isolated molecules, atoms numbered as in the SMILES, hydrogens last)

### O=C[C@H](O)/C=C/[N+](=O)[O-]

bond	length (Å)
O1=C2	1.205
C2-C3	1.519
C3-O4	1.392
C3-C5	1.497
C5=C6	1.325
C6-N7	1.457
N7=O8	1.222
N7-O9	1.223

angle	value (degrees)
O1-C2-C3	120.8
C2-C3-O4	110.5
C2-C3-C5	109.6
O4-C3-C5	112.5
C3-C5-C6	122.2
C5-C6-N7	119.9
C6-N7-O8	119.1
C6-N7-O9	115.7
O8-N7-O9	125.2

### O=C[C@H](O)/C=C\[N+](=O)[O-]

bond	length (Å)
O1=C2	1.206
C2-C3	1.524
C3-O4	1.398
C3-C5	1.503
C5=C6	1.331
C6-N7	1.450
N7=O8	1.221
N7-O9	1.228

angle	value (degrees)
O1-C2-C3	120.1
C2-C3-O4	109.9
C2-C3-C5	109.8
O4-C3-C5	109.2
C3-C5-C6	130.1
C5-C6-N7	123.5
C6-N7-O8	116.3
C6-N7-O9	118.7
O8-N7-O9	125.0